Geometry and vibrations (calculated, isolated molecules, Å, at the energy minimum)

**C#C[C@H](O)CCN, C5H9NO**

16
C#C[C@H](O)CCN C5H9NO
H -2.2679 1.0154 2.8928
H -0.6875 -1.4649 -0.6406
H 0.5134 1.8198 -0.5472
H 0.9453 0.1127 1.2156
C -1.1041 0.4056 -0.6114
N 1.1947 -1.4749 -0.1004
C 0.3816 0.7549 -0.7462
H 1.6692 -1.6844 -0.9697
C 1.2821 -0.0360 0.1899
O -1.3803 -0.9124 -1.0374
C -1.9299 0.8458 1.9010
H 1.6574 -2.0102 0.6212
H 2.3038 0.3483 0.1209
C -1.5713 0.6456 0.7671
H -1.6737 1.0611 -1.2710
H 0.6672 0.5737 -1.7846

Harmonic vibrations (cm^-1): 69, 152, 208, 232, 260, 317, 375, 453, 556, 641, 647, 661, 716, 812, 856, 892, 962, 1002, 1034, 1095, 1116, 1186, 1263, 1318, 1341, 1366, 1389, 1434, 1473, 1498, 1520, 1656, 2163, 3012, 3041, 3067, 3086, 3098, 3462, 3502, 3590, 3615
Zero-point energy: 360 kJ/mol
Entropy at 298.15 K (vibrations below 60 cm^-1 counted as 60): 359.9 J/(mol K)
Rotational constants (GHz): 3.668, 1.958, 1.718

**C#C[C@H](O)C[S@](C)=O, C5H8O2S**

16
C#C[C@H](O)C[S@](C)=O C5H8O2S
C 1.6165 0.5151 -1.3884
O 1.4168 -1.6909 -0.4702
H 0.2836 -0.5534 1.5565
H -3.2722 0.1785 0.8533
C 1.6674 1.2039 -2.3756
O -1.3004 -1.1890 -0.8032
S -1.1709 0.1692 -0.1995
H 0.5174 -1.8333 -0.8043
C 0.3811 0.1483 0.7282
H 0.5530 1.1602 1.0974
H 1.7149 1.7964 -3.2552
C -2.2527 0.1957 1.2295
H 2.4559 -0.2040 0.3810
H -2.0788 1.1105 1.7940
H -2.0586 -0.6874 1.8346
C 1.5270 -0.3196 -0.1781

Harmonic vibrations (cm^-1): 57, 93, 164, 197, 224, 238, 289, 335, 369, 417, 548, 600, 628, 655, 672, 703, 716, 861, 890, 950, 972, 1024, 1074, 1102, 1205, 1241, 1323, 1337, 1356, 1431, 1454, 1475, 1486, 2171, 3043, 3051, 3070, 3124, 3150, 3160, 3463, 3656
Zero-point energy: 323 kJ/mol
Entropy at 298.15 K (vibrations below 60 cm^-1 counted as 60): 394.1 J/(mol K)
Rotational constants (GHz): 2.844, 1.218, 1.114

**C#C[C@H](O)C[S@@](C)=O, C5H8O2S**

16
C#C[C@H](O)C[S@@](C)=O C5H8O2S
H -0.9811 0.1274 -0.5193
C 1.1389 0.4951 -0.6148
O 0.4802 -2.2748 0.3423
C -0.1579 0.2868 0.1777
H -0.3666 1.1354 0.8299
C 1.1215 1.8213 -1.2358
O 1.2774 -0.4767 -1.6239
H 1.1637 -1.3365 -1.1894
H -2.2131 -1.5961 0.5981
H 1.0562 3.8912 -2.1547
H 1.9878 0.4568 0.0802
C -1.7108 -1.4268 1.5482
H -1.7924 -2.3060 2.1818
C 1.0800 2.9250 -1.7159
S 0.0325 -1.1655 1.2340
H -2.1163 -0.5565 2.0617

Harmonic vibrations (cm^-1): 55, 103, 124, 203, 226, 247, 287, 330, 367, 436, 505, 567, 613, 651, 675, 706, 741, 867, 923, 952, 988, 1028, 1072, 1117, 1198, 1236, 1316, 1336, 1363, 1431, 1454, 1475, 1482, 2183, 2984, 3045, 3054, 3127, 3152, 3161, 3464, 3654
Zero-point energy: 322 kJ/mol
Entropy at 298.15 K (vibrations below 60 cm^-1 counted as 60): 396.3 J/(mol K)
Rotational constants (GHz): 3.838, 0.966, 0.830

**C#CC[C@H](O)CC#N, C6H7NO**

15
C#CC[C@H](O)CC#N C6H7NO
H -2.2174 2.8365 -2.0669
H -1.4678 -0.7289 0.0744
H -0.9446 0.4902 1.2411
H 0.2272 0.2012 -2.0745
C 1.1467 -1.2519 0.5955
H 2.1626 -1.4399 0.2529
C 0.5636 -0.0852 -0.1918
C 1.1649 -0.9842 2.0311
H 0.5583 -2.1485 0.4016
C -1.8437 2.0825 -1.4194
C -0.8903 0.1897 0.1940
O 0.6749 -0.4663 -1.5456
C -1.4498 1.2341 -0.6591
N 1.1597 -0.7430 3.1616
H 1.1557 0.8139 0.0050

Harmonic vibrations (cm^-1): 72, 83, 139, 151, 319, 338, 363, 374, 394, 457, 492, 592, 651, 668, 838, 895, 955, 978, 1060, 1073, 1128, 1202, 1266, 1284, 1324, 1333, 1400, 1449, 1474, 1480, 2176, 2300, 3023, 3049, 3073, 3101, 3126, 3461, 3798
Zero-point energy: 307 kJ/mol
Entropy at 298.15 K (vibrations below 60 cm^-1 counted as 60): 382.2 J/(mol K)
Rotational constants (GHz): 4.009, 1.167, 0.945

**C#CC[C@H](O)CC(=O)O, C6H8O3**

17
C#CC[C@H](O)CC(=O)O C6H8O3
O 2.1039 1.7657 -0.0739
H 1.1746 -0.8954 -0.1604
H -0.1651 -2.2759 1.3892
O 1.0983 -0.1252 1.7555
H -2.4092 -2.6396 -2.1791
H 1.8220 0.4731 1.5408
H -0.6580 0.5736 -1.0316
H 1.2388 3.4267 -1.3481
O 0.4969 2.8236 -1.2106
C 0.4639 -0.4310 0.5307
C -1.3329 -1.9194 -0.3186
C -0.1117 0.8171 -0.1204
C -0.6275 -1.4395 0.8662
C 0.9560 1.8192 -0.4476
H -0.8169 1.2976 0.5622
H -1.3319 -0.9756 1.5588
C -1.9012 -2.2948 -1.3131

Harmonic vibrations (cm^-1): 48, 81, 91, 152, 197, 307, 339, 351, 436, 469, 521, 550, 558, 647, 652, 659, 685, 853, 902, 933, 966, 1060, 1082, 1128, 1174, 1202, 1253, 1290, 1304, 1346, 1399, 1418, 1455, 1458, 1485, 1796, 2177, 3020, 3053, 3056, 3106, 3111, 3462, 3766, 3781
Zero-point energy: 352 kJ/mol
Entropy at 298.15 K (vibrations below 60 cm^-1 counted as 60): 402.5 J/(mol K)
Rotational constants (GHz): 2.669, 0.964, 0.753

**C#CC[C@H](O)CC(F)F, C6H8F2O**

17
C#CC[C@H](O)CC(F)F C6H8F2O
F -0.8907 -2.3075 1.6202
C -0.1717 0.0061 0.0187
H 0.1811 -0.1803 -2.1003
C -0.5920 1.7276 -1.6868
F 1.2074 -2.7291 2.0712
H -0.6283 1.7386 0.7650
H 1.7654 -0.7380 0.5399
C 0.3393 -1.7340 1.7428
H -1.1954 -0.3700 -0.0649
C -1.3152 2.6677 -1.9029
H 0.2983 -1.0280 2.5676
H 0.7499 -1.9109 -0.3191
H 1.2913 0.9102 -1.2673
H -1.9433 3.4939 -2.1267
C 0.7504 -1.1212 0.4326
O -0.0968 0.9858 1.0402
C 0.2503 0.5891 -1.3302

Harmonic vibrations (cm^-1): 59, 66, 95, 127, 183, 279, 338, 360, 389, 403, 476, 505, 561, 613, 649, 666, 864, 878, 955, 994, 1050, 1093, 1111, 1150, 1162, 1222, 1257, 1287, 1318, 1342, 1399, 1406, 1437, 1464, 1468, 1478, 2175, 3032, 3050, 3064, 3099, 3119, 3140, 3462, 3803
Zero-point energy: 347 kJ/mol
Entropy at 298.15 K (vibrations below 60 cm^-1 counted as 60): 408.2 J/(mol K)
Rotational constants (GHz): 4.455, 0.681, 0.664